**Computed reaction thermochemistry (gas phase, 298.15 K, machine-learned potential, ±3 kJ/mol)**

| reaction | ΔH (kJ/mol) |
| --- | --- |
| O=Cc1cc2ccc(Br)cc2o1 + [H][H] → OCc1cc2ccc(Br)cc2o1 | -70.1 |
| O=Cc1cc2ccc(Br)cc2o1 + O[N+](=O)[O-] → O=Cc1cc2c([N+](=O)[O-])cc(Br)cc2o1 + O | -115.0 |
| O=Cc1cc2ccc(Br)cc2o1 + C → C=O + Cc1cc2ccc(Br)cc2o1 | 32.9 |
| O=Cc1cc2ccc(Br)cc2o1 + CO → COC(O)c1cc2ccc(Br)cc2o1 | -39.3 |
| OC1(C(F)(F)F)CCC1S + [H][H] → CCC(S)C(O)C(F)(F)F | -117.2 |
| OC1(C(F)(F)F)CCC1S + C → CC1(O)CCC1S + FC(F)F | 24.5 |
| OC1(C(F)(F)F)CCC1S → FC(F)(F)C1=CCC1S + O | 84.1 |
| OC1(C(F)(F)F)CCC1S + ClCl → OC1(C(F)(F)F)C(S)CC1Cl + Cl | -117.5 |
| CN(CC1CC1)C(=O)CC(N)=O + O → CNCC1CC1 + NC(=O)CC(=O)O | 32.9 |
| CN(CC1CC1)C(=O)CC(N)=O + O → CN(CC1CC1)C(=O)CC(=O)O + N | 8.6 |
| CN(CC1CC1)C(=O)CC(N)=O + C → CC1CC1 + CN(C)C(=O)CC(N)=O | 22.2 |
| CN(CC1CC1)C(=O)CC(N)=O + ClCl → CN(CC1(Cl)CC1)C(=O)CC(N)=O + Cl | -126.1 |
| COC1(F)SC1[N+](=O)[O-] + OO → COC1(F)C([N+](=O)[O-])S1=O + O | -179.2 |
| COC1(F)SC1[N+](=O)[O-] + 3 [H][H] → COC1(F)SC1N + 2 O | -486.1 |
| COC1(F)SC1[N+](=O)[O-] + ClCl → O=[N+]([O-])C1SC1(F)OCCl + Cl | -112.4 |
| COC1(F)SC1[N+](=O)[O-] + ClCl → COC1(F)SC1(Cl)[N+](=O)[O-] + Cl | -88.5 |
| CNc1cc(B(O)O)ccc1C(=O)O + O[N+](=O)[O-] → CNc1cc(B(O)O)c([N+](=O)[O-])cc1C(=O)O + O | -134.2 |
| CNc1cc(B(O)O)ccc1C(=O)O + ClCl → O=C(O)c1ccc(B(O)O)cc1NCCl + Cl | -139.5 |
| CNc1cc(B(O)O)ccc1C(=O)O → CNc1cccc(B(O)O)c1 + O=C=O | 0.0 |
| CNc1cc(B(O)O)ccc1C(=O)O + CO → CNc1cc(B(O)O)ccc1C(=O)OC + O | -19.0 |
| CC(=O)c1nc(S(C)(=O)=O)cs1 + C → CC + CS(=O)(=O)c1csc(C=O)n1 | 47.4 |
| CC(=O)c1nc(S(C)(=O)=O)cs1 + O → CC(O)(O)c1nc(S(C)(=O)=O)cs1 | -14.3 |
| CC(=O)c1nc(S(C)(=O)=O)cs1 + O[N+](=O)[O-] → CC(=O)c1nc(S(C)(=O)=O)c([N+](=O)[O-])s1 + O | -60.7 |
| CC(=O)c1nc(S(C)(=O)=O)cs1 + ClCl → CC(=O)c1nc(S(C)(=O)=O)c(Cl)s1 + Cl | -85.6 |